**Electron affinities of radicals (computed, isolated molecules, 298.15 K, from a machine-learned potential, ±2 kJ/mol)**

radical: anion | electron affinity (kJ/mol)
[CH2]C(=O)OCOC(=O)CN(C)C: [CH2-]C(=O)OCOC(=O)CN(C)C | 218.7
CC(=O)OCOC(=O)[CH]N(C)C: CC(=O)OCOC(=O)[CH-]N(C)C | 138.9